Conformers of CP(C)[C@@H]1CC[C@@](F)(S)C1, computed (isolated molecules, atoms numbered as in the SMILES, hydrogens last, ±0.4 kJ/mol)

conformer: shape, relative energy (kJ/mol)
- 1: C1-P2-C4-C5 -73°; C6-C7-S9-H22 -52°, 0.00
- 2: C1-P2-C4-C5 -72°; C6-C7-S9-H22 165°, 0.19
- 3: C1-P2-C4-C5 -170°; C6-C7-S9-H22 -54°, 0.19
- 4: C1-P2-C4-C5 177°; C6-C7-S9-H22 -54°, 2.12
- 5: C1-P2-C4-C5 53°; C6-C7-S9-H22 -54°, 2.90